Calculated positions (Å), molecules relaxed and distorted. Atoms in the order of the SMILES, hydrogens last

## CC[C@H](O)C(F)(F)F

Relaxed:
atom,x (Å),y (Å),z (Å)
C1,-1.569,-0.626,1.121
C2,-0.489,-0.783,0.061
C3,0.402,0.440,-0.010
O4,-0.382,1.538,-0.414
C5,1.550,0.245,-0.986
F6,2.381,-0.713,-0.563
F7,1.142,-0.081,-2.209
F8,2.267,1.376,-1.094
H9,-1.129,-0.473,2.107
H10,-2.194,-1.516,1.167
H11,-2.204,0.227,0.897
H12,-0.936,-0.934,-0.920
H13,0.133,-1.651,0.277
H14,0.868,0.621,0.964
H15,0.161,2.329,-0.400

1.123 eV higher:
atom,x (Å),y (Å),z (Å)
C1,-1.569,-0.626,1.121
C2,-0.489,-0.783,0.061
C3,0.308,0.404,-0.204
O4,-0.382,1.538,-0.414
C5,1.550,0.245,-0.986
F6,2.381,-0.713,-0.563
F7,1.142,-0.081,-2.209
F8,2.267,1.376,-1.094
H9,-1.129,-0.473,2.107
H10,-2.194,-1.516,1.167
H11,-2.204,0.227,0.897
H12,-0.936,-0.934,-0.920
H13,0.133,-1.651,0.277
H14,0.868,0.621,0.964
H15,0.161,2.329,-0.400

## OC[C@H](Cc1ccc(C(F)(F)F)cc1)C1CC1

8.706 eV higher:
atom,x (Å),y (Å),z (Å)
O1,0.928,1.828,1.903
C2,0.358,0.574,2.071
C3,-0.865,0.655,1.102
C4,-0.615,0.927,-0.261
C5,0.362,-0.009,-0.912
C6,1.623,0.446,-1.059
C7,2.603,-0.658,-1.564
C8,2.082,-1.778,-2.140
C9,2.970,-2.921,-2.695
F10,2.832,-3.860,-2.221
F11,2.690,-3.077,-4.158
F12,4.318,-2.379,-2.860
C13,0.759,-2.061,-1.990
C14,-0.240,-1.157,-1.469
C15,-1.950,1.547,1.692
C16,-3.447,1.466,1.299
C17,-3.229,1.176,2.784
H18,1.713,1.725,2.792
H19,-0.092,0.285,2.910
H20,0.915,-0.238,1.622
H21,-1.266,-0.323,1.135
H22,-0.079,2.222,-0.369
H23,-1.546,1.155,-0.867
H24,2.258,1.205,-0.721
H25,3.675,-0.322,-1.638
H26,0.359,-2.888,-2.471
H27,-1.275,-1.299,-1.586
H28,-1.638,2.617,1.710
H29,-4.046,2.410,1.143
H30,-3.653,0.671,0.644
H31,-3.107,1.835,3.697
H32,-2.889,0.078,2.877

Relaxed:
atom,x (Å),y (Å),z (Å)
O1,0.913,1.801,1.999
C2,0.245,0.543,1.992
C3,-0.974,0.662,1.093
C4,-0.593,1.075,-0.337
C5,0.341,0.101,-0.998
C6,1.709,0.350,-1.066
C7,2.576,-0.571,-1.646
C8,2.072,-1.757,-2.162
C9,2.973,-2.771,-2.795
F10,2.912,-3.953,-2.163
F11,2.634,-3.008,-4.071
F12,4.254,-2.390,-2.794
C13,0.706,-2.024,-2.103
C14,-0.148,-1.098,-1.525
C15,-1.983,1.623,1.667
C16,-3.433,1.451,1.321
C17,-2.946,1.138,2.711
H18,1.632,1.758,2.630
H19,-0.083,0.275,3.000
H20,0.911,-0.240,1.621
H21,-1.433,-0.332,1.054
H22,-0.137,2.063,-0.306
H23,-1.514,1.155,-0.920
H24,2.098,1.271,-0.655
H25,3.634,-0.368,-1.698
H26,0.317,-2.946,-2.512
H27,-1.211,-1.302,-1.486
H28,-1.628,2.638,1.777
H29,-4.039,2.333,1.181
H30,-3.694,0.615,0.687
H31,-3.221,1.812,3.509
H32,-2.888,0.097,2.996